## Computed enthalpies of isomers (gas phase, 298.15 K)

### C11H15NO2 (±0.03 eV)

| isomer | ΔH relative to the lowest isomer listed (eV) |
| --- | --- |
| CC[C@@H](Cc1ccc(N)cc1)C(=O)O | 0.000 |
| CCC[C@@H](C(=O)O)c1ccc(N)cc1 | 0.039 |
| CC(C)N(Cc1ccccc1)C(=O)O | 0.053 |
| CC(=O)Oc1cccc(C(C)C)c1N | 0.377 |
| CCc1cccc(NCOC(C)=O)c1 | 0.408 |
| CC(=O)[C@@](N)(O)Cc1ccc(C)cc1 | 0.528 |
| COc1cccc(CCNC(C)=O)c1 | 0.754 |
| CCc1cccc(C(=O)NCOC)c1 | 0.816 |
| COCN(C=O)CCc1ccccc1 | 1.200 |
| COC(=O)[C@@H](c1ccccc1)N(C)C | 1.297 |
| CN(/C=C/CO)COc1ccccc1 | 2.291 |
| CC(C)[C@@H](COc1ccccc1)N=O | 3.476 |

### C9H9N5O3S (±0.012 eV)

| isomer | ΔH relative to the lowest isomer listed (eV) |
| --- | --- |
| Cc1nnc(S(=O)(=O)c2ncccc2/C=N/O)[nH]1 | 0.000 |
| Cc1nnc(S(=O)(=O)c2ncccc2/C=N\O)[nH]1 | 0.099 |

### C9H10O4S (±0.03 eV)

| isomer | ΔH relative to the lowest isomer listed (eV) |
| --- | --- |
| CC(=O)OCC(=O)OCc1cccs1 | 0.000 |
| C[S@@](=O)[C@@H]1C(=O)OC[C@H]1c1ccco1 | 1.404 |

### C12H17N3OS (±0.012 eV)

| isomer | ΔH relative to the lowest isomer listed (eV) |
| --- | --- |
| c1cc(CN2CC[C@@H]3SCOC[C@H]3C2)cnn1 | 0.000 |
| c1cc(CN2CC[C@@H]3SCOC[C@@H]3C2)cnn1 | 0.014 |

### C7H12O3 (±0.02 eV)

| isomer | ΔH relative to the lowest isomer listed (eV) |
| --- | --- |
| CO[C@@H]1CCC[C@H]1C(=O)O | 0.000 |
| COCC(=O)C(=O)C(C)C | 1.107 |

### C12H9F5 (±0.03 eV)

| isomer | ΔH relative to the lowest isomer listed (eV) |
| --- | --- |
| FC(F)/C=C/C=C/c1ccc(C(F)(F)F)cc1 | 0.000 |
| FC(F)[C@@H]1C=C(c2ccc(C(F)(F)F)cc2)C1 | 0.320 |
| FC(F)CC=C=Cc1ccc(C(F)(F)F)cc1 | 0.577 |